# Bond dissociation enthalpies (computed, gas phase, 298.15 K, ±0.5 kcal/mol)

## CC#CC1COC(=O)C1

bond	radicals formed	bond dissociation enthalpy (kcal/mol)
C-H	CC#C[C]1COC(=O)C1 + hydrogen atom ([H])	86.8
C-H	[CH2]C#CC1COC(=O)C1 + hydrogen atom ([H])	91.5
C-H	CC#CC1[CH]C(=O)OC1 + hydrogen atom ([H])	96.9
C-H	CC#CC1[CH]OC(=O)C1 + hydrogen atom ([H])	98.5
C-C	[C]#CC + O=C1C[CH]CO1	122.3
C-C	methyl radical ([CH3]) + [C]#CC1COC(=O)C1	126.5

## CC#CC1COC(=O)C1B(O)O

bond	radicals formed	bond dissociation enthalpy (kcal/mol)
C-H	CC#C[C]1COC(=O)C1B(O)O + hydrogen atom ([H])	86.7
C-H	[CH2]C#CC1COC(=O)C1B(O)O + hydrogen atom ([H])	91.3
C-H	CC#CC1COC(=O)[C]1B(O)O + hydrogen atom ([H])	91.7
C-H	CC#CC1[CH]OC(=O)C1B(O)O + hydrogen atom ([H])	99.0
C-B	CC#CC1[CH]C(=O)OC1 + O[B]O	104.3
O-H	CC#CC1COC(=O)C1B([O])O + hydrogen atom ([H])	117.3
C-C	[C]#CC + O=C1OC[CH]C1B(O)O	121.7
C-C	methyl radical ([CH3]) + [C]#CC1COC(=O)C1B(O)O	126.3
B-O	CC#CC1COC(=O)C1[B]O + hydroxyl radical ([OH])	151.2

## CC#CC1COC(=O)C1C#N

bond	radicals formed	bond dissociation enthalpy (kcal/mol)
C-H	CC#C[C]1COC(=O)C1C#N + hydrogen atom ([H])	88.1
C-H	CC#CC1COC(=O)[C]1C#N + hydrogen atom ([H])	89.7
C-H	[CH2]C#CC1COC(=O)C1C#N + hydrogen atom ([H])	92.4
C-H	CC#CC1[CH]OC(=O)C1C#N + hydrogen atom ([H])	99.1
C-C	CC#CC1[CH]C(=O)OC1 + [C]#N	111.5
C-C	[C]#CC + N#CC1[CH]COC1=O	123.9
C-C	methyl radical ([CH3]) + [C]#CC1COC(=O)C1C#N	127.6

## CC#CC1COC(=O)C1F

bond	radicals formed	bond dissociation enthalpy (kcal/mol)
C-H	CC#C[C]1COC(=O)C1F + hydrogen atom ([H])	87.8
C-H	[CH2]C#CC1COC(=O)C1F + hydrogen atom ([H])	91.8
C-H	CC#CC1COC(=O)[C]1F + hydrogen atom ([H])	95.1
C-H	CC#CC1[CH]OC(=O)C1F + hydrogen atom ([H])	98.9
C-F	CC#CC1[CH]C(=O)OC1 + fluorine atom ([F])	104.7
C-C	[C]#CC + O=C1OC[CH]C1F	123.1
C-C	methyl radical ([CH3]) + [C]#CC1COC(=O)C1F	127.1

## CC#CC1COC(=O)C1c1ccc(OC)cc1

bond	radicals formed	bond dissociation enthalpy (kcal/mol)
C-O	CC#CC1COC(=O)C1c1ccc([O])cc1 + methyl radical ([CH3])	64.9
C-H	CC#CC1COC(=O)[C]1c1ccc(OC)cc1 + hydrogen atom ([H])	82.6
C-H	CC#C[C]1COC(=O)C1c1ccc(OC)cc1 + hydrogen atom ([H])	87.9
C-H	[CH2]C#CC1COC(=O)C1c1ccc(OC)cc1 + hydrogen atom ([H])	91.2
C-H	[CH2]Oc1ccc(C2C(=O)OCC2C#CC)cc1 + hydrogen atom ([H])	97.6
C-H	CC#CC1[CH]OC(=O)C1c1ccc(OC)cc1 + hydrogen atom ([H])	98.7
C-C	CC#CC1[CH]C(=O)OC1 + COc1cc[c]cc1	100.3
C-O	CC#CC1COC(=O)C1c1cc[c]cc1 + methoxy radical (C[O])	102.1
C-H	CC#CC1COC(=O)C1c1c[c]c(OC)cc1 + hydrogen atom ([H])	112.6
C-H	CC#CC1COC(=O)C1c1[c]cc(OC)cc1 + hydrogen atom ([H])	112.7
C-C	[C]#CC + COc1ccc(C2[CH]COC2=O)cc1	123.6
C-C	methyl radical ([CH3]) + [C]#CC1COC(=O)C1c1ccc(OC)cc1	126.5

## CC(=O)C1C(=O)OCC1[SiH3]

bond	radicals formed	bond dissociation enthalpy (kcal/mol)
C-C	acetyl radical (C[C]=O) + O=C1[CH]C([SiH3])CO1	77.0
C-Si	CC(=O)C1[CH]COC1=O + [SiH3]	84.1
C-H	CC(=O)[C]1C(=O)OCC1[SiH3] + hydrogen atom ([H])	87.0
C-C	methyl radical ([CH3]) + O=[C]C1C(=O)OCC1[SiH3]	88.8
Si-H	CC(=O)C1C(=O)OCC1[SiH2] + hydrogen atom ([H])	92.1
C-H	CC(=O)C1[C]([SiH3])COC1=O + hydrogen atom ([H])	94.1
C-H	[CH2]C(=O)C1C(=O)OCC1[SiH3] + hydrogen atom ([H])	96.4
C-H	CC(=O)C1C(=O)O[CH]C1[SiH3] + hydrogen atom ([H])	97.1